Computed geometry (gas phase, Å, at the energy minimum):

C#C[C@H](c1[nH]ccc1[Si](C)(C)C)[C@@](O)(Cl)Sc1nnn[nH]1, C12H16ClN5OSSi:

Rotational constants (GHz): 0.308, 0.248, 0.200

37
C12H16ClN5OSSi
C 0.273 -0.250 1.052
H 2.898 -2.312 1.190
H -2.410 0.667 3.824
S -0.887 0.095 -2.394
C 1.083 1.385 -0.832
H 0.260 2.013 -3.856
H 0.505 -2.024 2.417
H -2.804 2.339 1.353
H -3.682 -0.651 1.370
C -1.849 2.029 0.924
H -1.964 2.038 -0.161
C 3.345 2.800 -0.774
C -1.425 0.388 3.448
H -1.108 2.779 1.205
H 4.246 3.362 -0.748
H 0.256 2.014 -0.502
H -1.170 -0.583 3.876
O 0.505 2.204 -2.943
H 3.078 -0.446 -0.483
C 0.713 1.012 -2.288
N -0.484 -2.375 -3.456
H 0.139 -2.026 -0.387
N 0.195 -3.561 -1.753
C 2.131 -1.575 1.035
N 2.281 -0.580 0.114
C 0.905 -1.403 1.632
Cl 2.026 0.065 -3.062
H -0.702 1.115 3.821
H -2.737 -0.948 -0.089
C 1.171 0.220 0.105
N -0.021 -2.308 -1.350
C -2.689 -0.909 1.000
N -0.095 -3.593 -3.017
H -2.451 -1.911 1.362
C 2.313 2.180 -0.811
Si -1.420 0.333 1.582
C -0.427 -1.581 -2.403

C#C[C@H](c1cc(Br)cc(C(=O)O)c1)C(F)(F)F, C11H6BrF3O2:

Rotational constants (GHz): 0.381, 0.255, 0.172

23
C11H6BrF3O2
C 0.248 -0.925 -1.043
O 1.273 0.850 3.540
C -0.626 1.469 -3.660
C 1.114 -0.460 1.556
F -2.842 -0.322 -1.336
H -0.078 -1.109 -2.057
C -2.532 0.856 -0.797
O 2.313 -1.133 3.474
C -0.144 0.234 -0.377
H 2.542 -0.839 4.364
C 1.066 -1.839 -0.394
C 1.555 -0.156 2.942
C 1.509 -1.625 0.903
C -1.071 1.232 -1.044
C 0.290 0.465 0.921
C -0.829 1.372 -2.478
H -0.944 2.204 -0.564
F -2.778 0.783 0.513
H -0.449 1.564 -4.703
Br 1.591 -3.407 -1.300
F -3.355 1.770 -1.311
H 2.148 -2.341 1.394
H -0.000 1.357 1.459